# Conformers (computed, gas phase, atoms numbered as in the SMILES, hydrogens last, machine-learned potential, ±0.004 eV)

## O=C(Nc1ccns1)c1cc[nH]n1

conformer	shape	ΔE (eV)
1	O1-C2-N3-C4 0°; C2-N3-C4-C5 180°; O1-C2-C9-C10 0°	0.000
2	O1-C2-N3-C4 0°; C2-N3-C4-C5 0°; O1-C2-C9-C10 0°	0.094

## O=C(Nc1ccns1)c1ccccn1

conformer	shape	ΔE (eV)
1	O1-C2-N3-C4 0°; C2-N3-C4-C5 180°; O1-C2-C9-C10 0°	0.000
2	O1-C2-N3-C4 0°; C2-N3-C4-C5 0°; O1-C2-C9-C10 0°; hydrogen bond N3-H···N14 2.12 Å	0.092

## O=C(Nc1ccns1)c1nc[nH]n1

conformer	shape	ΔE (eV)
1	O1-C2-N3-C4 0°; C2-N3-C4-C5 180°; O1-C2-C9-N10 180°	0.000
2	O1-C2-N3-C4 0°; C2-N3-C4-C5 -180°; O1-C2-C9-N10 0°	0.061
3	O1-C2-N3-C4 1°; C2-N3-C4-C5 0°; O1-C2-C9-N10 180°; hydrogen bond N3-H···N10 2.21 Å	0.089
4	O1-C2-N3-C4 0°; C2-N3-C4-C5 0°; O1-C2-C9-N10 0°	0.148

## O=C(Nc1ccns1)c1nnn[nH]1

conformer	shape	ΔE (eV)
1	O1-C2-N3-C4 0°; C2-N3-C4-C5 180°; O1-C2-C9-N10 180°	0.000
2	O1-C2-N3-C4 0°; C2-N3-C4-C5 0°; O1-C2-C9-N10 -180°	0.088

## O=C(Nc1ccoc1)[C@@]12CNCC[C@H]1c1scnc12

conformer	shape	ΔE (eV)
1	O1-C2-N3-C4 0°; C2-N3-C4-C5 -180°; O1-C2-C9-C10 -61°; C2 on C9 axial; C19 on C9 equatorial; C15 on C14 equatorial; hydrogen bond N3-H···N18 2.28 Å; hydrogen bond N11-H···O1 2.19 Å	0.000
2	O1-C2-N3-C4 -1°; C2-N3-C4-C5 3°; O1-C2-C9-C10 -63°; C2 on C9 axial; C19 on C9 equatorial; C15 on C14 equatorial; hydrogen bond N3-H···N18 2.26 Å; hydrogen bond N11-H···O1 2.20 Å	0.079
3	O1-C2-N3-C4 3°; C2-N3-C4-C5 176°; O1-C2-C9-C10 166°; C2 on C9 axial; C19 on C9 equatorial; C15 on C14 equatorial; hydrogen bond N3-H···N11 1.90 Å	0.089
4	O1-C2-N3-C4 1°; C2-N3-C4-C5 -13°; O1-C2-C9-C10 169°; C2 on C9 axial; C19 on C9 equatorial; C15 on C14 equatorial; hydrogen bond N3-H···N11 1.90 Å	0.164

## O=C(Nc1ccoc1)[C@@H]1CC[C@@H]2[C@H]1CS[C@@H]1NCCCN[C@H]21

conformer	shape	ΔE (eV)
1	O1-C2-N3-C4 -3°; C2-N3-C4-C5 -177°; O1-C2-C9-C10 100°	0.000
2	O1-C2-N3-C4 0°; C2-N3-C4-C5 179°; O1-C2-C9-C10 60°	0.013
3	O1-C2-N3-C4 2°; C2-N3-C4-C5 177°; O1-C2-C9-C10 15°	0.039
4	O1-C2-N3-C4 3°; C2-N3-C4-C5 177°; O1-C2-C9-C10 143°	0.043
5	O1-C2-N3-C4 -1°; C2-N3-C4-C5 -179°; O1-C2-C9-C10 120°	0.080